## Calculated reaction enthalpies from bond strengths (gas phase, 298.15 K, bond dissociation enthalpies in kJ/mol, machine-learned potential, ±3 kJ/mol)

COC(=O)CC(=O)OCCc1ccccc1 + hydrogen, [H][H] -> O=CCC(=O)OCCc1ccccc1 + methanol, CO
Broken: C-O in COC(=O)CC(=O)OCCc1ccccc1 424, H-H in hydrogen, [H][H] 435
Formed: C-H in O=CCC(=O)OCCc1ccccc1 379, O-H in methanol, CO 438
ΔH = 859 - 817 = 42 kJ/mol